**Enthalpies of homolysis, calculated (isolated molecules, 298.15 K, ±1.8 kJ/mol)**

BrC1CCO1:

bond	radicals formed	enthalpy of homolysis (kJ/mol)
C-Br	[Br] + [CH]1CCO1	292
C-H	Br[C]1CCO1 + [H]	401
C-H	BrC1[CH]CO1 + [H]	422
C-H	BrC1C[CH]O1 + [H]	411

CCC1C=CCCC1:

bond	radicals formed	enthalpy of homolysis (kJ/mol)
C-C	[CH3] + [CH2]C1C=CCCC1	376
C-C	[CH2]C + [CH]1C=CCCC1	303
C-H	[CH2]CC1C=CCCC1 + [H]	424
C-H	C[CH]C1C=CCCC1 + [H]	414
C-H	CC[C]1C=CCCC1 + [H]	343
C-H	CCC1[C]=CCCC1 + [H]	457
C-H	CCC1C=[C]CCC1 + [H]	456
C-H	CCC1C=C[CH]CC1 + [H]	353
C-H	CCC1C=CC[CH]C1 + [H]	413
C-H	CCC1[CH]CCC=C1 + [H]	415

NC(CO)C[N+](=O)[O-]:

bond	radicals formed	enthalpy of homolysis (kJ/mol)
C-N	[NH2] + O=[N+]([O-])C[CH]CO	367
C-C	N[CH]C[N+](=O)[O-] + [CH2]O	329
C-O	[CH2]C(N)C[N+](=O)[O-] + [OH]	406
C-C	N[CH]CO + [CH2][N+](=O)[O-]	355
N-H	[NH]C(CO)C[N+](=O)[O-] + [H]	427
C-H	N[C](CO)C[N+](=O)[O-] + [H]	379
C-H	NC([CH]O)C[N+](=O)[O-] + [H]	392
O-H	NC(C[O])C[N+](=O)[O-] + [H]	447
C-H	NC([CH][N+](=O)[O-])CO + [H]	407
C-N	[CH2]C(N)CO + O=[N+][O-]	257

FC1CCCC1:

bond	radicals formed	enthalpy of homolysis (kJ/mol)
C-F	[F] + [CH]1CCCC1	471
C-H	F[C]1CCCC1 + [H]	412
C-H	FC1[CH]CCC1 + [H]	407
C-H	FC1C[CH]CC1 + [H]	404

C#CCC1COCO1:

bond	radicals formed	enthalpy of homolysis (kJ/mol)
C-C	[C]#C + [CH2]C1COCO1	529
C-C	C#C[CH2] + [CH]1COCO1	321
C-H	[C]#CCC1COCO1 + [H]	558
C-H	C#C[CH]C1COCO1 + [H]	380
C-H	C#CC[C]1COCO1 + [H]	402
C-H	C#CCC1[CH]OCO1 + [H]	401
C-H	C#CCC1CO[CH]O1 + [H]	393

C=NC(=O)CN:

bond	radicals formed	enthalpy of homolysis (kJ/mol)
C-N	C=[N] + NC[C]=O	304
C-C	C=N[C]=O + [CH2]N	264
C-N	[CH2]C(=O)N=C + [NH2]	337
C-H	[CH]=NC(=O)CN + [H]	406
C-H	C=NC(=O)[CH]N + [H]	313
N-H	C=NC(=O)C[NH] + [H]	418